# Computed deprotonation enthalpies of N#CCCC(=C=O)c1ccc([N+](=O)[O-])cc1 (gas phase, 298.15 K, from a machine-learned potential, ±3 kJ/mol)

| ion formed | atom | deprotonation enthalpy (kJ/mol) |
| --- | --- | --- |
| N#C[CH-]CC(=C=O)c1ccc([N+](=O)[O-])cc1 | C | 1490 |